## Vibrations (calculated, gas phase, harmonic)

### COc1cccc(NCF)c1, C8H10FNO

Harmonic vibrations (cm^-1): 54, 75, 96, 193, 211, 230, 281, 303, 375, 449, 460, 467, 546, 572, 619, 638, 698, 740, 771, 857, 862, 933, 960, 974, 1011, 1090, 1109, 1112, 1181, 1183, 1193, 1214, 1252, 1286, 1320, 1336, 1372, 1422, 1474, 1498, 1506, 1513, 1520, 1528, 1560, 1644, 1668, 3023, 3089, 3091, 3152, 3158, 3180, 3198, 3218, 3230, 3632
Zero-point energy: 450.6 kJ/mol
Entropy at 298.15 K (vibrations below 60 cm^-1 counted as 60): 418.5 J/(mol K)
Rotational constants (GHz): 1.867, 0.687, 0.522

### O=C(O[C@H](O)[C@H]1CC[C@H](CCS)CN1)N1CC[C@@H]2CCN[C@]2(F)C1, C16H28FN3O3S

Harmonic vibrations (cm^-1): 15, 22, 32, 41, 57, 59, 71, 87, 109, 120, 137, 168, 176, 187, 196, 216, 227, 244, 256, 269, 281, 303, 315, 357, 394, 405, 419, 440, 448, 461, 470, 480, 492, 524, 551, 562, 584, 596, 599, 636, 688, 698, 740, 760, 792, 798, 810, 844, 855, 878, 891, 899, 911, 928, 929, 952, 958, 966, 971, 994, 1012, 1025, 1036, 1038, 1055, 1079, 1082, 1095, 1108, 1114, 1132, 1136, 1145, 1152, 1168, 1172, 1185, 1195, 1199, 1208, 1223, 1234, 1238, 1258, 1264, 1267, 1280, 1287, 1305, 1310, 1313, 1321, 1327, 1339, 1348, 1349, 1364, 1375, 1378, 1379, 1385, 1388, 1391, 1398, 1403, 1417, 1428, 1466, 1477, 1485, 1489, 1491, 1492, 1494, 1497, 1497, 1506, 1508, 1512, 1523, 1525, 1745, 2706, 2920, 2940, 3006, 3014, 3023, 3023, 3028, 3034, 3035, 3040, 3044, 3056, 3059, 3066, 3072, 3075, 3097, 3100, 3107, 3111, 3114, 3116, 3119, 3130, 3537, 3603, 3758
Zero-point energy: 1179.6 kJ/mol
Entropy at 298.15 K (vibrations below 60 cm^-1 counted as 60): 684.1 J/(mol K)
Rotational constants (GHz): 0.383, 0.082, 0.071

### O=C(O[C@H](O)[C@@H]1CC[C@@H](CCS)CN1)N1CC[C@H]2CCN[C@@]2(F)C1, C16H28FN3O3S

Harmonic vibrations (cm^-1): 16, 23, 30, 43, 46, 74, 84, 104, 116, 124, 150, 165, 191, 193, 232, 237, 241, 249, 262, 289, 309, 318, 325, 345, 382, 397, 423, 437, 446, 459, 486, 499, 507, 531, 559, 575, 596, 615, 658, 686, 693, 701, 717, 786, 790, 799, 814, 841, 846, 876, 878, 887, 896, 906, 930, 937, 947, 957, 968, 971, 999, 1001, 1022, 1030, 1049, 1058, 1059, 1081, 1099, 1106, 1117, 1131, 1145, 1148, 1161, 1167, 1174, 1181, 1192, 1196, 1220, 1241, 1248, 1259, 1268, 1274, 1283, 1288, 1296, 1311, 1315, 1320, 1323, 1343, 1345, 1348, 1353, 1365, 1374, 1386, 1392, 1395, 1397, 1400, 1403, 1411, 1416, 1468, 1482, 1484, 1486, 1489, 1490, 1492, 1492, 1496, 1498, 1507, 1508, 1520, 1547, 1731, 2706, 2986, 3014, 3022, 3025, 3026, 3028, 3032, 3037, 3054, 3060, 3068, 3073, 3075, 3076, 3078, 3080, 3081, 3083, 3092, 3103, 3122, 3124, 3150, 3152, 3492, 3609, 3771
Zero-point energy: 1181.7 kJ/mol
Entropy at 298.15 K (vibrations below 60 cm^-1 counted as 60): 670.1 J/(mol K)
Rotational constants (GHz): 0.521, 0.087, 0.081

### Fc1ccc2cc(Cc3ccccc3)oc2c1, C15H11FO

Harmonic vibrations (cm^-1): 21, 27, 50, 98, 171, 193, 232, 279, 334, 361, 367, 410, 430, 440, 483, 501, 584, 613, 618, 628, 630, 696, 712, 752, 770, 785, 805, 833, 842, 854, 859, 860, 930, 946, 954, 963, 987, 988, 1007, 1020, 1050, 1101, 1122, 1149, 1167, 1173, 1197, 1197, 1200, 1232, 1258, 1293, 1318, 1334, 1362, 1379, 1384, 1471, 1486, 1489, 1526, 1536, 1635, 1640, 1652, 1657, 1671, 3038, 3079, 3174, 3175, 3188, 3198, 3199, 3208, 3220, 3233, 3263
Zero-point energy: 572.3 kJ/mol
Entropy at 298.15 K (vibrations below 60 cm^-1 counted as 60): 475.0 J/(mol K)
Rotational constants (GHz): 1.607, 0.197, 0.187

### O=C(CCO)SCCCl, C5H9ClO2S

Harmonic vibrations (cm^-1): 28, 51, 63, 104, 156, 207, 227, 245, 278, 350, 446, 500, 517, 545, 724, 740, 750, 780, 876, 957, 986, 1032, 1062, 1074, 1104, 1158, 1210, 1246, 1255, 1310, 1334, 1379, 1399, 1434, 1450, 1459, 1491, 1513, 1728, 3026, 3046, 3084, 3095, 3103, 3112, 3145, 3174, 3805
Zero-point energy: 369.4 kJ/mol
Entropy at 298.15 K (vibrations below 60 cm^-1 counted as 60): 437.3 J/(mol K)
Rotational constants (GHz): 2.473, 0.462, 0.408

### C[Si](C)(C)c1ccc(-c2ccco2)s1, C11H14OSSi

Harmonic vibrations (cm^-1): 14, 37, 48, 68, 113, 137, 155, 172, 174, 178, 187, 195, 236, 274, 304, 338, 404, 458, 518, 582, 603, 635, 665, 678, 680, 705, 706, 743, 761, 772, 774, 810, 826, 864, 864, 869, 877, 895, 902, 905, 994, 1021, 1043, 1090, 1105, 1190, 1228, 1255, 1288, 1290, 1294, 1296, 1327, 1422, 1456, 1459, 1461, 1469, 1469, 1470, 1478, 1519, 1562, 1646, 3027, 3027, 3029, 3108, 3110, 3112, 3115, 3116, 3116, 3200, 3228, 3256, 3268, 3294
Zero-point energy: 574.0 kJ/mol
Entropy at 298.15 K (vibrations below 60 cm^-1 counted as 60): 531.3 J/(mol K)
Rotational constants (GHz): 1.608, 0.249, 0.231